# Reaction enthalpies from bond strengths, computed (isolated molecules, 298.15 K, bond dissociation enthalpies in kcal/mol, ±0.5 kcal/mol)

CN(C)C1CCCC(O)N1 + Cl (hydrogen chloride) → CN(C)C1(Cl)CCCC(O)N1 + [H][H] (hydrogen)
Broken: C-H in CN(C)C1CCCC(O)N1 91.2, Cl-H in Cl (hydrogen chloride) 103.0
Formed: C-Cl in CN(C)C1(Cl)CCCC(O)N1 82.2, H-H in [H][H] (hydrogen) 104.1
ΔH = 194.2 - 186.3 = 7.9 kcal/mol